# Reaction enthalpies from bond strengths, computed (gas phase, 298.15 K, bond dissociation enthalpies in kcal/mol, from a machine-learned potential, ±0.5 kcal/mol)

COC(CBr)=NCC(=O)O + F (hydrogen fluoride) → CF (fluoromethane) + O=C(O)CN=C(O)CBr; broken C-O in COC(CBr)=NCC(=O)O 74.6, F-H in F (hydrogen fluoride) 136.3; formed C-F in CF (fluoromethane) 110.3, O-H in O=C(O)CN=C(O)CBr 96.8; ΔH 210.9 - 207.1 = 3.8 kcal/mol